Distorted molecules, computed positions (Å) and forces (eV/Å, ±0.009). Atoms in the order of the SMILES, hydrogens last

# CO[C@](O)(CC1CC1)c1ccc(C)cc1

Energy above the relaxed shape: 2.461 eV

atom x y z Fx Fy Fz
C1 -2.313 1.474 -0.761 -0.896 -3.200 -7.869
O2 -1.010 1.244 -1.314 -1.266 -0.699 -1.342
C3 -0.095 0.831 -0.373 0.413 3.104 0.144
O4 -0.075 1.962 0.536 -1.242 -4.064 2.455
C5 1.229 0.640 -1.137 0.549 0.481 1.805
C6 1.675 1.944 -1.788 0.678 -0.386 0.743
C7 3.105 2.089 -2.141 -0.465 1.343 0.023
C8 2.508 3.046 -1.057 0.465 -5.595 -0.187
C9 -0.480 -0.364 0.375 1.178 1.356 3.110
C10 -0.344 -0.505 1.765 0.710 1.832 0.346
C11 -0.601 -1.685 2.390 -0.247 0.005 2.197
C12 -1.116 -2.779 1.734 1.251 -0.202 -1.066
C13 -1.388 -4.004 2.472 -3.199 -2.500 -1.166
C14 -1.163 -2.693 0.344 -0.248 0.059 0.725
C15 -0.803 -1.469 -0.241 -3.108 -4.214 -6.009
H16 -2.350 2.321 -0.316 -0.211 5.185 3.626
H17 -3.051 1.641 -1.760 1.950 -0.592 2.501
H18 -2.660 0.618 -0.301 -0.775 -1.419 1.434
H19 0.394 2.633 0.167 2.185 2.836 -1.934
H20 1.995 0.387 -0.342 -0.707 -0.149 -0.957
H21 1.062 -0.217 -1.823 0.442 0.708 0.207
H22 0.954 2.305 -2.445 -0.913 0.685 -1.223
H23 3.744 1.275 -1.831 0.217 0.262 0.022
H24 3.334 2.607 -3.065 0.157 -0.417 0.000
H25 2.819 2.713 -0.086 -0.005 0.553 0.498
H26 2.378 4.024 -1.279 -0.407 2.687 -0.578
H27 -0.009 0.334 2.381 -0.087 -0.209 -0.434
H28 -0.461 -1.763 3.495 -0.110 0.190 -1.018
H29 -0.848 -4.238 3.344 0.725 0.424 1.183
H30 -1.284 -4.919 1.847 0.241 0.635 0.017
H31 -2.507 -4.080 2.693 1.319 0.315 0.191
H32 -1.521 -3.550 -0.244 0.290 0.596 0.147
H33 -1.077 -1.477 -1.405 1.114 0.390 2.410

# CC(=O)N/C(C[S@](C)=O)=N/O

Energy above the relaxed shape: 5.661 eV

atom x y z Fx Fy Fz
C1 0.915 0.635 3.083 -0.647 -8.874 -2.731
C2 0.178 0.437 1.696 -0.560 -0.118 16.150
O3 -0.939 0.289 1.757 -11.421 -2.044 0.177
N4 0.800 0.612 0.757 13.814 2.484 -17.820
C5 0.584 0.612 -0.649 -4.640 0.342 -1.250
C6 -0.868 0.754 -1.062 -0.698 2.626 -2.218
S7 -1.621 -0.749 -1.759 2.350 0.688 -4.682
C8 -1.187 -1.874 -0.512 6.261 -5.216 -7.371
O9 -0.669 -1.056 -3.137 -2.348 0.832 3.900
N10 1.510 0.721 -1.508 1.989 -0.384 2.765
O11 1.276 0.792 -2.803 -0.713 -0.187 -2.052
H12 1.869 0.158 2.962 0.925 0.363 0.392
H13 0.906 1.543 3.321 0.287 7.459 1.951
H14 0.361 0.013 3.810 0.162 0.544 -0.416
H15 1.809 0.637 0.668 0.443 0.198 1.778
H16 -1.488 1.190 -0.251 0.301 -0.756 -0.401
H17 -0.957 1.622 -1.991 0.441 -2.669 2.330
H18 -0.002 -2.054 -0.535 -2.258 1.178 0.499
H19 -1.410 -2.894 -0.952 -0.937 1.141 1.236
H20 -1.549 -1.445 0.248 -2.855 2.078 6.658
H21 0.575 0.139 -3.144 0.102 0.317 1.104